Computed reaction energies (gas phase, 298.15 K, ±0.7 kcal/mol)

| reaction | type | ΔH (kcal/mol) | ΔG (kcal/mol) |
| --- | --- | --- | --- |
| CS(=O)(=O)COP(=O)(O)OP(=O)(O)O + ClCl (chlorine) -> O=P(O)(O)OP(=O)(O)OCS(=O)(=O)CCl + Cl (hydrogen chloride) | chlorination of a saturated carbon | -15.8 | -15.3 |
| CS(=O)(=O)COP(=O)(O)OP(=O)(O)O + O (water) -> CS(=O)(=O)CO + O=P(O)(O)OP(=O)(O)O | hydrolysis of the phosphate | 2.9 | 0.7 |
| CS(=O)(=O)COP(=O)(O)OP(=O)(O)O + ClCl (chlorine) -> CS(=O)(=O)C(Cl)OP(=O)(O)OP(=O)(O)O + Cl (hydrogen chloride) | chlorination of a saturated carbon | -20.9 | -20.7 |
| BrC1CCC(C2CC2)CC1 + ClCl (chlorine) -> ClC1CC(Br)CCC1C1CC1 + Cl (hydrogen chloride) | chlorination of a saturated carbon | -30.6 | -29.6 |
| BrC1CCC(C2CC2)CC1 + ClCl (chlorine) -> ClC1(C2CCC(Br)CC2)CC1 + Cl (hydrogen chloride) | chlorination of a saturated carbon | -30.3 | -29.4 |
| BrC1CCC(C2CC2)CC1 -> C1=CCC(C2CC2)CC1 + Br (hydrogen bromide) | loss of hydrogen bromide | 18.5 | 7.5 |
| BrC1CCC(C2CC2)CC1 + Cl (hydrogen chloride) -> ClC1CCC(C2CC2)CC1 + Br (hydrogen bromide) | exchange of bromine for chlorine | 1.9 | 1.9 |
| BrC1CCC(C2CC2)CC1 + N (ammonia) -> NC1CCC(C2CC2)CC1 + Br (hydrogen bromide) | exchange of bromine for amino | 7.3 | 8.0 |
| BrC1CCC(C2CC2)CC1 + [H][H] (hydrogen) -> CCCC1CCC(Br)CC1 | opening of the three-membered ring with hydrogen | -35.3 | -27.6 |
| BrC1CCC(C2CC2)CC1 + [H][H] (hydrogen) -> CC(C)C1CCC(Br)CC1 | opening of the three-membered ring with hydrogen | -35.6 | -27.7 |